One bond to hydrogen stretched or pressed, calculated positions (Å) and forces (kcal/mol/Å, ±0.2). Atoms in the order of the SMILES, hydrogens last

molecule	bond	relaxed length (Å)	length (Å)	force on H, away from its neighbour (kcal/mol/Å)	energy above the relaxed shape (kcal/mol)
CC(=O)O[C@@H]1C=CCC[C@H]1O	O11–H23	0.965	0.849	200.9	10.1
ClCC1=CCC1	C5–H11	1.090	1.198	-60.4	3.7

**CC(=O)O[C@@H]1C=CCC[C@H]1O**

atom x y z Fx Fy Fz
C1 3.052 1.923 0.887 0.3 0.0 0.5
C2 2.243 0.953 0.080 3.7 -3.2 -3.6
O3 2.702 0.183 -0.733 -2.4 2.3 2.1
O4 0.943 1.042 0.377 -2.7 0.5 0.2
C5 0.005 0.270 -0.426 2.8 0.2 -0.3
C6 -1.287 1.023 -0.326 -0.5 -0.6 0.1
C7 -2.465 0.440 -0.105 0.1 0.1 0.0
C8 -2.628 -1.043 0.043 -0.3 0.4 0.1
C9 -1.394 -1.780 -0.455 -0.3 0.3 -0.3
C10 -0.117 -1.159 0.081 -2.6 -1.7 0.0
O11 0.959 -1.983 -0.315 -157.8 -111.2 45.3
H12 4.095 1.846 0.603 -0.4 -0.1 0.1
H13 2.935 1.695 1.945 0.0 0.2 0.1
H14 2.686 2.934 0.723 0.0 0.0 0.1
H15 0.385 0.259 -1.451 -0.1 0.0 0.1
H16 -1.213 2.097 -0.428 0.1 -0.1 -0.1
H17 -3.349 1.061 -0.028 -0.1 -0.1 0.1
H18 -2.815 -1.279 1.095 0.0 0.0 0.0
H19 -3.514 -1.372 -0.502 0.3 -0.1 0.1
H20 -1.354 -1.751 -1.547 0.0 0.1 0.3
H21 -1.410 -2.828 -0.162 0.0 -0.3 0.1
H22 -0.172 -1.107 1.176 0.3 -0.4 0.2
H23 1.625 -1.492 -0.505 159.4 113.7 -45.2

**ClCC1=CCC1**

atom x y z Fx Fy Fz
Cl1 1.979 0.179 -2.186 -0.2 0.0 0.1
C2 0.213 0.109 -1.853 0.2 -0.3 -0.3
C3 -0.044 0.106 -0.398 0.5 -0.7 -0.2
C4 -0.712 0.925 0.427 -2.1 -0.2 1.7
C5 -0.426 0.092 1.657 -44.1 -22.4 21.9
C6 0.359 -0.859 0.697 -1.3 -1.1 0.5
H7 -0.140 -0.803 -2.330 0.2 0.5 0.4
H8 -0.236 0.971 -2.336 0.0 0.0 0.1
H9 -1.258 1.846 0.274 0.1 -0.3 0.1
H10 0.184 0.576 2.418 -1.9 -1.1 1.3
H11 -1.384 -0.405 2.178 48.5 25.3 -25.7
H12 1.429 -0.919 0.887 -0.1 -0.1 0.2
H13 -0.051 -1.865 0.612 0.2 0.3 -0.1